Calculated bond strengths (gas phase, 298.15 K, ±0.03 eV):

CCNS(=O)(=O)c1cccc(NC(C)=O)c1:

bond: radicals formed | bond dissociation enthalpy (eV)
N-S: CC[NH] + CC(=O)Nc1cccc([S](=O)=O)c1 | 3.227
C-N: CCNS(=O)(=O)c1cccc([NH])c1 + C[C]=O | 3.645
C-S: CCN[S](=O)=O + CC(=O)Nc1c[c]ccc1 | 3.684
C-C: [CH3] + [CH2]NS(=O)(=O)c1cccc(NC(C)=O)c1 | 3.714
C-C: CCNS(=O)(=O)c1cccc(N[C]=O)c1 + [CH3] | 3.835
C-N: [CH2]C + CC(=O)Nc1cccc(S([NH])(=O)=O)c1 | 3.881
C-H: C[CH]NS(=O)(=O)c1cccc(NC(C)=O)c1 + [H] | 4.099
N-H: CCNS(=O)(=O)c1cccc([N]C(C)=O)c1 + [H] | 4.209
C-H: [CH2]C(=O)Nc1cccc(S(=O)(=O)NCC)c1 + [H] | 4.261
N-H: CC[N]S(=O)(=O)c1cccc(NC(C)=O)c1 + [H] | 4.402
C-H: [CH2]CNS(=O)(=O)c1cccc(NC(C)=O)c1 + [H] | 4.428
C-N: CCNS(=O)(=O)c1c[c]ccc1 + CC([NH])=O | 4.782
C-H: CCNS(=O)(=O)c1c[c]cc(NC(C)=O)c1 + [H] | 4.900
C-H: CCNS(=O)(=O)c1[c]c(NC(C)=O)ccc1 + [H] | 4.911
C-H: CCNS(=O)(=O)c1cc[c]c(NC(C)=O)c1 + [H] | 4.926
C-H: CCNS(=O)(=O)c1[c]ccc(NC(C)=O)c1 + [H] | 4.982

CCNS(=O)(=O)c1cccc([N+](=O)[O-])c1:

C-N: CCNS(=O)(=O)c1c[c]ccc1 + O=[N+][O-] | 3.120
N-S: CC[NH] + O=[N+]([O-])c1cccc([S](=O)=O)c1 | 3.274
C-S: CCN[S](=O)=O + O=[N+]([O-])c1c[c]ccc1 | 3.621
C-C: [CH3] + [CH2]NS(=O)(=O)c1cccc([N+](=O)[O-])c1 | 3.725
C-N: [CH2]C + [NH]S(=O)(=O)c1cccc([N+](=O)[O-])c1 | 3.912
C-H: C[CH]NS(=O)(=O)c1cccc([N+](=O)[O-])c1 + [H] | 4.094
N-H: CC[N]S(=O)(=O)c1cccc([N+](=O)[O-])c1 + [H] | 4.410
C-H: [CH2]CNS(=O)(=O)c1cccc([N+](=O)[O-])c1 + [H] | 4.437
C-H: CCNS(=O)(=O)c1c[c]cc([N+](=O)[O-])c1 + [H] | 4.940
C-H: CCNS(=O)(=O)c1[c]ccc([N+](=O)[O-])c1 + [H] | 4.988
C-H: CCNS(=O)(=O)c1cc[c]c([N+](=O)[O-])c1 + [H] | 5.030
C-H: CCNS(=O)(=O)c1[c]c([N+](=O)[O-])ccc1 + [H] | 5.056

CCNS(=O)(=O)c1ccccc1:

N-S: CC[NH] + O=[S](=O)c1ccccc1 | 3.225
C-S: CCN[S](=O)=O + [c]1ccccc1 | 3.674
C-C: [CH3] + [CH2]NS(=O)(=O)c1ccccc1 | 3.718
C-N: [CH2]C + [NH]S(=O)(=O)c1ccccc1 | 3.880
C-H: C[CH]NS(=O)(=O)c1ccccc1 + [H] | 4.095
N-H: CC[N]S(=O)(=O)c1ccccc1 + [H] | 4.371
C-H: [CH2]CNS(=O)(=O)c1ccccc1 + [H] | 4.431
C-H: CCNS(=O)(=O)c1cc[c]cc1 + [H] | 4.904
C-H: CCNS(=O)(=O)c1c[c]ccc1 + [H] | 4.905
C-H: CCNS(=O)(=O)c1[c]cccc1 + [H] | 4.953

CCc1cccc(S(=O)(=O)NC)c1:

N-S: CCc1cccc([S](=O)=O)c1 + C[NH] | 3.219
C-C: [CH3] + [CH2]c1cccc(S(=O)(=O)NC)c1 | 3.383
C-S: CCc1c[c]ccc1 + CN[S](=O)=O | 3.699
C-H: C[CH]c1cccc(S(=O)(=O)NC)c1 + [H] | 3.836
C-N: CCc1cccc(S([NH])(=O)=O)c1 + [CH3] | 3.836
C-H: [CH2]NS(=O)(=O)c1cccc(CC)c1 + [H] | 4.154
N-H: CCc1cccc(S(=O)(=O)[N]C)c1 + [H] | 4.372
C-H: [CH2]Cc1cccc(S(=O)(=O)NC)c1 + [H] | 4.419
C-C: [CH2]C + CNS(=O)(=O)c1c[c]ccc1 | 4.470
C-H: CCc1[c]ccc(S(=O)(=O)NC)c1 + [H] | 4.896
C-H: CCc1c[c]cc(S(=O)(=O)NC)c1 + [H] | 4.898
C-H: CCc1[c]c(S(=O)(=O)NC)ccc1 + [H] | 4.946
C-H: CCc1cc[c]c(S(=O)(=O)NC)c1 + [H] | 4.965

CCc1cccc(S(=O)(=O)NCBr)c1:

C-Br: [CH2]NS(=O)(=O)c1cccc(CC)c1 + [Br] | 2.910
N-S: CCc1cccc([S](=O)=O)c1 + [NH]CBr | 3.243
C-C: [CH3] + [CH2]c1cccc(S(=O)(=O)NCBr)c1 | 3.404
C-S: CCc1c[c]ccc1 + O=[S](=O)NCBr | 3.765
C-H: C[CH]c1cccc(S(=O)(=O)NCBr)c1 + [H] | 3.813
C-N: CCc1cccc(S([NH])(=O)=O)c1 + [CH2]Br | 3.913
C-H: CCc1cccc(S(=O)(=O)N[CH]Br)c1 + [H] | 4.272
C-H: [CH2]Cc1cccc(S(=O)(=O)NCBr)c1 + [H] | 4.419
C-C: [CH2]C + O=S(=O)(NCBr)c1c[c]ccc1 | 4.502
N-H: CCc1cccc(S(=O)(=O)[N]CBr)c1 + [H] | 4.589
C-H: CCc1[c]ccc(S(=O)(=O)NCBr)c1 + [H] | 4.899
C-H: CCc1c[c]cc(S(=O)(=O)NCBr)c1 + [H] | 4.905
C-H: CCc1[c]c(S(=O)(=O)NCBr)ccc1 + [H] | 4.966
C-H: CCc1cc[c]c(S(=O)(=O)NCBr)c1 + [H] | 4.970

CCc1cccc(S(=O)(=O)NCC#N)c1:

N-S: CCc1cccc([S](=O)=O)c1 + N#CC[NH] | 3.225
C-C: [CH3] + [CH2]c1cccc(S(=O)(=O)NCC#N)c1 | 3.405
C-N: CCc1cccc(S([NH])(=O)=O)c1 + [CH2]C#N | 3.427
C-H: CCc1cccc(S(=O)(=O)N[CH]C#N)c1 + [H] | 3.778
C-S: CCc1c[c]ccc1 + N#CCN[S](=O)=O | 3.798
C-H: C[CH]c1cccc(S(=O)(=O)NCC#N)c1 + [H] | 3.812
C-H: [CH2]Cc1cccc(S(=O)(=O)NCC#N)c1 + [H] | 4.400
N-H: CCc1cccc(S(=O)(=O)[N]CC#N)c1 + [H] | 4.480
C-C: [CH2]C + N#CCNS(=O)(=O)c1c[c]ccc1 | 4.505
C-C: [CH2]NS(=O)(=O)c1cccc(CC)c1 + [C]#N | 4.870
C-H: CCc1[c]ccc(S(=O)(=O)NCC#N)c1 + [H] | 4.898
C-H: CCc1c[c]cc(S(=O)(=O)NCC#N)c1 + [H] | 4.906
C-H: CCc1[c]c(S(=O)(=O)NCC#N)ccc1 + [H] | 4.943
C-H: CCc1cc[c]c(S(=O)(=O)NCC#N)c1 + [H] | 4.967

CCc1cccc(S(=O)(=O)NCC(C)(C)C)c1:

N-S: CCc1cccc([S](=O)=O)c1 + CC(C)(C)C[NH] | 3.225
C-C: [CH3] + [CH2]c1cccc(S(=O)(=O)NCC(C)(C)C)c1 | 3.390
C-C: [CH2]NS(=O)(=O)c1cccc(CC)c1 + C[C](C)C | 3.622
C-S: CCc1c[c]ccc1 + CC(C)(C)CN[S](=O)=O | 3.707
C-H: C[CH]c1cccc(S(=O)(=O)NCC(C)(C)C)c1 + [H] | 3.800
C-C: CCc1cccc(S(=O)(=O)NC[C](C)C)c1 + [CH3] | 3.822
C-N: CCc1cccc(S([NH])(=O)=O)c1 + [CH2]C(C)(C)C | 3.952
C-H: CCc1cccc(S(=O)(=O)N[CH]C(C)(C)C)c1 + [H] | 4.118
N-H: CCc1cccc(S(=O)(=O)[N]CC(C)(C)C)c1 + [H] | 4.351
C-H: [CH2]Cc1cccc(S(=O)(=O)NCC(C)(C)C)c1 + [H] | 4.435
C-H: [CH2]C(C)(C)CNS(=O)(=O)c1cccc(CC)c1 + [H] | 4.453
C-C: [CH2]C + CC(C)(C)CNS(=O)(=O)c1c[c]ccc1 | 4.472
C-H: CCc1[c]ccc(S(=O)(=O)NCC(C)(C)C)c1 + [H] | 4.895
C-H: CCc1c[c]cc(S(=O)(=O)NCC(C)(C)C)c1 + [H] | 4.896
C-H: CCc1[c]c(S(=O)(=O)NCC(C)(C)C)ccc1 + [H] | 4.939
C-H: CCc1cc[c]c(S(=O)(=O)NCC(C)(C)C)c1 + [H] | 4.965

CCc1cccc(S(=O)(=O)NCC(C)C)c1:

N-S: CCc1cccc([S](=O)=O)c1 + CC(C)C[NH] | 3.220
C-C: [CH3] + [CH2]c1cccc(S(=O)(=O)NCC(C)C)c1 | 3.383
C-C: [CH2]NS(=O)(=O)c1cccc(CC)c1 + C[CH]C | 3.646
C-S: CCc1c[c]ccc1 + CC(C)CN[S](=O)=O | 3.680
C-H: C[CH]c1cccc(S(=O)(=O)NCC(C)C)c1 + [H] | 3.792
C-C: C[CH]CNS(=O)(=O)c1cccc(CC)c1 + [CH3] | 3.860
C-N: CCc1cccc(S([NH])(=O)=O)c1 + [CH2]C(C)C | 3.915
C-H: CCc1cccc(S(=O)(=O)N[CH]C(C)C)c1 + [H] | 4.121
C-H: CCc1cccc(S(=O)(=O)NC[C](C)C)c1 + [H] | 4.216
C-H: [CH2]C(C)CNS(=O)(=O)c1cccc(CC)c1 + [H] | 4.405
N-H: CCc1cccc(S(=O)(=O)[N]CC(C)C)c1 + [H] | 4.427
C-H: [CH2]Cc1cccc(S(=O)(=O)NCC(C)C)c1 + [H] | 4.434
C-C: [CH2]C + CC(C)CNS(=O)(=O)c1c[c]ccc1 | 4.466
C-H: CCc1[c]ccc(S(=O)(=O)NCC(C)C)c1 + [H] | 4.894
C-H: CCc1c[c]cc(S(=O)(=O)NCC(C)C)c1 + [H] | 4.897
C-H: CCc1[c]c(S(=O)(=O)NCC(C)C)ccc1 + [H] | 4.941
C-H: CCc1cc[c]c(S(=O)(=O)NCC(C)C)c1 + [H] | 4.967